Calculated positions (Å), a relaxed molecule. Atoms in the order of the SMILES, hydrogens last

31
C13H16O2
C -1.65 -4.84 0.97
C -0.60 -4.03 1.14
C 0.59 -4.42 1.98
O 0.61 -3.76 3.23
C -0.53 -2.70 0.46
O -0.15 -1.72 1.43
C 0.03 -0.45 0.97
C -0.16 -0.01 -0.28
C 0.07 1.38 -0.68
C -0.61 1.90 -1.79
C -0.44 3.22 -2.18
C 0.41 4.08 -1.48
C 0.57 5.51 -1.89
C 1.10 3.56 -0.39
C 0.94 2.24 0.01
H -1.67 -5.82 1.41
H -2.50 -4.53 0.38
H 1.52 -4.22 1.42
H 0.55 -5.49 2.19
H 0.49 -2.83 3.05
H -1.49 -2.43 0.02
H 0.23 -2.71 -0.33
H 0.34 0.20 1.77
H -0.53 -0.68 -1.05
H -1.27 1.25 -2.35
H -0.97 3.59 -3.05
H 1.59 5.86 -1.71
H 0.34 5.65 -2.94
H -0.10 6.16 -1.31
H 1.78 4.19 0.16
H 1.52 1.86 0.84

Bonds of each atom but hydrogen, with their lengths:
C1: C2 1.34, H16 1.07, H17 1.08
C2: C1 1.34, C3 1.51, C5 1.50
C3: C2 1.51, O4 1.41, H18 1.10, H19 1.09
O4: C3 1.41, H20 0.95
C5: C2 1.50, O6 1.43, H21 1.09, H22 1.10
O6: C5 1.43, C7 1.36
C7: O6 1.36, C8 1.34, H23 1.08
C8: C7 1.34, C9 1.46, H24 1.09
C9: C8 1.46, C10 1.40, C15 1.40
C10: C9 1.40, C11 1.39, H25 1.08
C11: C10 1.39, C12 1.40, H26 1.08
C12: C11 1.40, C13 1.50, C14 1.39
C13: C12 1.50, H27 1.09, H28 1.08, H29 1.10
C14: C12 1.39, C15 1.39, H30 1.08
C15: C9 1.40, C14 1.39, H31 1.08

Double bonds: C1=C2, C7=C8
Aromatic bonds: C9:C10, C9:C15, C10:C11, C11:C12, C12:C14, C14:C15

C7=C8 E: O6 and C9 on opposite sides

SMILES: C=C(CO)CO/C=C/c1ccc(C)cc1